## Proton affinities, calculated (gas phase, 298.15 K, from a machine-learned potential, ±0.5 kcal/mol)

### Nc1c(C(F)(F)F)cc(C=O)c(C(F)(F)F)c1C=NO

ion formed,atom,proton affinity (kcal/mol)
Nc1c(C(F)(F)F)cc(C=[OH+])c(C(F)(F)F)c1C=NO,O,207.2
[NH3+]c1c(C(F)(F)F)cc(C=O)c(C(F)(F)F)c1C=NO,N,201.8
Nc1c(C(F)(F)F)cc(C=O)c(C(F)(F)F)c1C=[NH+]O,N,201.5

### O=C1OCC1c1ccc(F)cc1

ion formed,atom,proton affinity (kcal/mol)
[OH+]=C1OCC1c1ccc(F)cc1,O,192.0

### COC(=O)C(C)CN

ion formed,atom,proton affinity (kcal/mol)
COC(=O)C(C)C[NH3+],N,226.7